Calculated conformers of c1ncn(CS[C@@H]2CCC[C@H]3CCNC[C@@H]32)n1 (gas phase, atoms numbered as in the SMILES, hydrogens last, ±0.1 kcal/mol):

conformer,shape,energy above the lowest (kcal/mol)
1,C3-N4-C5-S6 -79°; N4-C5-S6-C7 -69°; C5-S6-C7-C8 -109°; S6 on C7 axial; C12 on C11 equatorial; C15 on C16 equatorial; C10 on C11 equatorial; C7 on C16 equatorial,0.00
2,C3-N4-C5-S6 78°; N4-C5-S6-C7 69°; C5-S6-C7-C8 -137°; S6 on C7 axial; C12 on C11 equatorial; C15 on C16 equatorial; C10 on C11 equatorial; C7 on C16 equatorial,0.05
3,C3-N4-C5-S6 -105°; N4-C5-S6-C7 62°; C5-S6-C7-C8 -94°; S6 on C7 axial; C12 on C11 equatorial; C15 on C16 equatorial; C10 on C11 equatorial; C7 on C16 equatorial,1.15
4,C3-N4-C5-S6 101°; N4-C5-S6-C7 -63°; C5-S6-C7-C8 -72°; S6 on C7 axial; C12 on C11 equatorial; C15 on C16 equatorial; C10 on C11 equatorial; C7 on C16 equatorial,1.28
5,C3-N4-C5-S6 85°; N4-C5-S6-C7 177°; C5-S6-C7-C8 -138°; S6 on C7 axial; C12 on C11 equatorial; C15 on C16 equatorial; C10 on C11 equatorial; C7 on C16 equatorial,3.51